## Molecules in contact (computed, gas phase, best geometry found, against the relaxed molecules far apart, ±0.4 kJ/mol)

pair: energy gained on contact (kJ/mol) | closest contact
CC(=O)CBr with COC=O: 26 | H···O 2.57 Å
O[C@@H](Cl)[C@@H]1CO1 with c1ccncc1: 22 | H···N 2.58 Å
C[N+](C)(C)C with C1CCOC1: 57 | H···O 2.26 Å